**Bonds broken and formed (calculated, gas phase, 298.15 K, bond dissociation enthalpies in kcal/mol, machine-learned potential, ±0.4 kcal/mol)**

CCNCO + hydrogen chloride, Cl → OCNCCCl + hydrogen, [H][H]; broken C-H in CCNCO 101.8, Cl-H in hydrogen chloride, Cl 103.0; formed C-Cl in OCNCCCl 85.6, H-H in hydrogen, [H][H] 104.1; ΔH 204.8 - 189.7 = 15.1 kcal/mol